Reaction energies, calculated (gas phase, 298.15 K, from a machine-learned potential, ±0.6 kcal/mol)

{"reaction": "CCOC(=O)C(N)O + C → CCOC(C)=O + NCO", "type": "exchange of groups with methane", "heat_of_reaction_kcal_per_mol": 4.2, "delta_g_kcal_per_mol": 1.3, "log10_k": -1.0}
{"reaction": "CCOC(=O)C(N)O + ClCl → CC(Cl)OC(=O)C(N)O + Cl", "type": "chlorination of a saturated carbon", "heat_of_reaction_kcal_per_mol": -29.9, "delta_g_kcal_per_mol": -29.1, "log10_k": 21.3}
{"reaction": "CCOC(=O)C(N)O + ClCl → CCOC(=O)C(N)(O)Cl + Cl", "type": "chlorination of a saturated carbon", "heat_of_reaction_kcal_per_mol": -33.8, "delta_g_kcal_per_mol": -32.9, "log10_k": 24.1}
{"reaction": "CCOC(=O)C(N)O + O → CCO + NC(O)C(=O)O", "type": "hydrolysis of the C(=O)-O bond", "heat_of_reaction_kcal_per_mol": 4.2, "delta_g_kcal_per_mol": 3.4, "log10_k": -2.5}
{"reaction": "CCOC(=O)C(N)O → CCOC(=O)C(N)=O + [H][H]", "type": "loss of hydrogen from the alcohol", "heat_of_reaction_kcal_per_mol": 4.5, "delta_g_kcal_per_mol": -4.2, "log10_k": 3.1}
{"reaction": "CCOC(=O)C(N)OC + ClCl → COC(N)C(=O)OCCCl + Cl", "type": "chlorination of a saturated carbon", "heat_of_reaction_kcal_per_mol": -26.7, "delta_g_kcal_per_mol": -26.1, "log10_k": 19.1}
{"reaction": "CCOC(=O)C(N)OC + C → CCOC=O + COC(C)N", "type": "exchange of groups with methane", "heat_of_reaction_kcal_per_mol": 5.0, "delta_g_kcal_per_mol": 2.8, "log10_k": -2.0}
{"reaction": "CCOC(=O)C(N)OC + C → CCOC(C)=O + COCN", "type": "exchange of groups with methane", "heat_of_reaction_kcal_per_mol": 1.6, "delta_g_kcal_per_mol": -1.3, "log10_k": 1.0}
{"reaction": "CCOC(=O)C(N)OC + O → CCO + COC(N)C(=O)O", "type": "hydrolysis of the C(=O)-O bond", "heat_of_reaction_kcal_per_mol": 5.1, "delta_g_kcal_per_mol": 3.6, "log10_k": -2.6}
{"reaction": "CCOC(=O)C(N)OC + ClCl → COC(N)C(=O)OC(C)Cl + Cl", "type": "chlorination of a saturated carbon", "heat_of_reaction_kcal_per_mol": -30.7, "delta_g_kcal_per_mol": -29.7, "log10_k": 21.8}